Reaction thermochemistry (calculated, isolated molecules, 298.15 K, ±2 kJ/mol)

reaction: type, heat of reaction (kJ/mol)
O=C(C=CC1CC1)OO + Cl -> O=C(CC(Cl)C1CC1)OO: addition of hydrogen chloride to the C=C bond, -49
O=C(C=CC1CC1)OO + ClCl -> O=C(C=CC1(Cl)CC1)OO + Cl: chlorination of a saturated carbon, -107
O=C(C=CC1CC1)OO + Br -> O=C(CC(Br)C1CC1)OO: addition of hydrogen bromide to the C=C bond, -58
O=C(C=CC1CC1)OO + ClCl -> O=C(C=CC1CC1Cl)OO + Cl: chlorination of a saturated carbon, -107
O=C(C=CC1CC1)OO + CSC -> O=C(O)C=CC1CC1 + CS(C)=O: oxidation of dimethyl sulfide by the hydroperoxide, -192
O=C(C=CC1CC1)OO + O -> O=C(OO)C(O)CC1CC1: addition of water to the C=C bond, -23
O=C(C=CC1CC1)OO + C -> CC=CC1CC1 + O=COO: exchange of groups with methane, 58
O=C(C=CC1CC1)OO + [H][H] -> O=C(CCC1CC1)OO: hydrogenation of the C=C bond, -108
O=C(O)C=CB(O)O + Cl -> O=C(O)C(Cl)CB(O)O: addition of hydrogen chloride to the C=C bond, -34
O=C(O)C=CB(O)O + BrBr -> O=C(O)C(Br)C(Br)B(O)O: addition of bromine to the C=C bond, -80
O=C(O)C=CB(O)O + O -> O=C(O)CC(O)B(O)O: addition of water to the C=C bond, -32
O=C(O)C=CB(O)O + CO -> COC(=O)C=CB(O)O + O: esterification with methanol, -23
O=C(O)C=CB(O)O + Br -> O=C(O)CC(Br)B(O)O: addition of hydrogen bromide to the C=C bond, -53
O=C(O)C=CB(O)O + CN -> CNC(=O)C=CB(O)O + O: condensation of the acid with methylamine, -18
O=C(O)C=CB(O)O + [H][H] -> O=C(O)CCB(O)O: hydrogenation of the C=C bond, -109
O=C(O)C=CB(O)O + C -> C=CB(O)O + CC(=O)O: exchange of groups with methane, 32
O=C(O)C=CCCl + C=CC=C -> O=C(O)C1CC=CCC1CCl: Diels-Alder reaction with 1,3-butadiene, -168
O=C(O)C=CCCl + CO -> COC(=O)C=CCCl + O: esterification with methanol, -21
O=C(O)C=CCCl + BrBr -> O=C(O)C(Br)C(Br)CCl: addition of bromine to the C=C bond, -92
O=C(O)C=CCCl -> C=CCCl + O=C=O: loss of carbon dioxide, -20
O=C(O)C=CCCl + Br -> O=C(O)C(Br)CCCl: addition of hydrogen bromide to the C=C bond, -58
O=C(O)C=CCCl + ClCl -> O=C(O)C=CC(Cl)Cl + Cl: chlorination of a saturated carbon, -106
O=C(O)C=CCCl + O -> O=C(O)CC(O)CCl: addition of water to the C=C bond, -50
O=C(O)C=CCCl + Br -> O=C(O)CC(Br)CCl: addition of hydrogen bromide to the C=C bond, -70
O=C(O)C=CCO + O -> O=C(O)CC(O)CO: addition of water to the C=C bond, -57
O=C(O)C=CCO + Br -> O=C(O)C(Br)CCO: addition of hydrogen bromide to the C=C bond, -56
O=C(O)C=CCO + CN -> CNC(=O)C=CCO + O: condensation of the acid with methylamine, -30
O=C(O)C=CCO + [H][H] -> O=C(O)CCCO: hydrogenation of the C=C bond, -123
O=C(O)C=CCO + Cl -> O=C(O)CC(Cl)CO: addition of hydrogen chloride to the C=C bond, -63
O=C(O)C=CCO + C -> C=CCO + CC(=O)O: exchange of groups with methane, 21
O=C(O)C=CCO + Cl -> O=C(O)C(Cl)CCO: addition of hydrogen chloride to the C=C bond, -44
O=C(O)C=CCO + BrBr -> O=C(O)C(Br)C(Br)CO: addition of bromine to the C=C bond, -101
O=C(O)C=CCc1ccccc1 + C=CC=C -> O=C(O)C1CC=CCC1Cc1ccccc1: Diels-Alder reaction with 1,3-butadiene, -160
O=C(O)C=CCc1ccccc1 + CN -> CNC(=O)C=CCc1ccccc1 + O: condensation of the acid with methylamine, -28
O=C(O)C=CCc1ccccc1 + Br -> O=C(O)CC(Br)Cc1ccccc1: addition of hydrogen bromide to the C=C bond, -66
O=C(O)C=CCc1ccccc1 + C -> C=CCc1ccccc1 + CC(=O)O: exchange of groups with methane, 24
O=C(O)C=CCc1ccccc1 + CO -> COC(=O)C=CCc1ccccc1 + O: esterification with methanol, -21
O=C(O)C=CCc1ccccc1 + O[N+](=O)[O-] -> O=C(O)C=CCc1ccccc1[N+](=O)[O-] + O: nitration of the aromatic ring with nitric acid, -116
O=C(O)C=CCc1ccccc1 + ClCl -> O=C(O)C=CCc1ccccc1Cl + Cl: chlorination of the aromatic ring, -123
O=C(O)C=CCc1ccccc1 + BrBr -> O=C(O)C(Br)C(Br)Cc1ccccc1: addition of bromine to the C=C bond, -98
O=C(O)C=CS + Cl -> O=C(O)CC(S)Cl: addition of hydrogen chloride to the C=C bond, -32
O=C(O)C=CS + Cl -> O=C(O)C(Cl)CS: addition of hydrogen chloride to the C=C bond, -30
O=C(O)C=CS + O -> O=C(O)CC(O)S: addition of water to the C=C bond, -32
O=C(O)C=CS + CO -> COC(=O)C=CS + O: esterification with methanol, -21
O=C(O)C=CS + C=CC=C -> O=C(O)C1CC=CCC1S: Diels-Alder reaction with 1,3-butadiene, -151
O=C(O)C=CS + C -> C=CS + CC(=O)O: exchange of groups with methane, 31
O=C(O)C=CS -> C=CS + O=C=O: loss of carbon dioxide, -7
O=C(O)C=CS + C -> CC=CS + O=CO: exchange of groups with methane, 53
O=C(O)C=C[N+](=O)[O-] + BrBr -> O=C(O)C(Br)C(Br)[N+](=O)[O-]: addition of bromine to the C=C bond, -84
O=C(O)C=C[N+](=O)[O-] + Br -> O=C(O)C(Br)C[N+](=O)[O-]: addition of hydrogen bromide to the C=C bond, -61
O=C(O)C=C[N+](=O)[O-] + CO -> COC(=O)C=C[N+](=O)[O-] + O: esterification with methanol, -24
O=C(O)C=C[N+](=O)[O-] + O -> O=C(O)C(O)C[N+](=O)[O-]: addition of water to the C=C bond, -52
O=C(O)C=C[N+](=O)[O-] + C -> CC=C[N+](=O)[O-] + O=CO: exchange of groups with methane, 18
O=C(O)C=C[N+](=O)[O-] -> C=C[N+](=O)[O-] + O=C=O: loss of carbon dioxide, -36
O=C(O)C=C[N+](=O)[O-] + O -> O=C(O)CC(O)[N+](=O)[O-]: addition of water to the C=C bond, -73
O=C(O)C=C[N+](=O)[O-] + C -> C=C[N+](=O)[O-] + CC(=O)O: exchange of groups with methane, 2
O=C(O)C=C[SiH3] + C -> C=C[SiH3] + CC(=O)O: exchange of groups with methane, 21
O=C(O)C=C[SiH3] + CO -> COC(=O)C=C[SiH3] + O: esterification with methanol, -22
O=C(O)C=C[SiH3] + CN -> CNC(=O)C=C[SiH3] + O: condensation of the acid with methylamine, -33
O=C(O)C=C[SiH3] -> C=C[SiH3] + O=C=O: loss of carbon dioxide, -17
O=C(O)C=C[SiH3] + C -> CC=C[SiH3] + O=CO: exchange of groups with methane, 37
O=C(O)C=C[SiH3] + BrBr -> O=C(O)C(Br)C([SiH3])Br: addition of bromine to the C=C bond, -92
O=C(O)C=C[SiH3] + Br -> O=C(O)C(Br)C[SiH3]: addition of hydrogen bromide to the C=C bond, -51
O=C(O)C=C[SiH3] + Cl -> O=C(O)CC([SiH3])Cl: addition of hydrogen chloride to the C=C bond, -46